Molecules in contact, calculated (isolated molecules, best geometry found, against the relaxed molecules far apart, ±0.004 eV)

pair: binding energy (eV) | closest contact
- acetone, CC(C)=O with fluoroform, FC(F)F: 0.204 | O···H 2.28 Å